**Conformers of O=C1O[C@@H](Br)C[C@@H]1c1ccccc1, computed (isolated molecules, atoms numbered as in the SMILES, hydrogens last, from a machine-learned potential, ±0.004 eV)**

| conformer | shape | relative energy (eV) |
| --- | --- | --- |
| 1 | C6-C7-C8-C9 104° | 0.000 |
| 2 | C6-C7-C8-C9 74° | 0.119 |
| 3 | C6-C7-C8-C9 -4° | 0.125 |